**Calculated enthalpies of homolysis (gas phase, 298.15 K, from a machine-learned potential, ±0.02 eV)**

NCc1cccnc1O:

bond: radicals formed; enthalpy of homolysis (eV)
C-N: [NH2] + [CH2]c1cccnc1O; 3.187
C-C: [CH2]N + Oc1[c]cccn1; 4.266
C-O: NCc1[c]nccc1 + [OH]; 5.001
N-H: [NH]Cc1cccnc1O + [H]; 4.331
C-H: N[CH]c1cccnc1O + [H]; 3.467
C-H: NCc1[c]ccnc1O + [H]; 4.869
C-H: NCc1c[c]cnc1O + [H]; 4.964
C-H: NCc1cc[c]nc1O + [H]; 4.671
O-H: NCc1cccnc1[O] + [H]; 4.127

NCc1cccnc1S:

C-N: [NH2] + [CH2]c1cccnc1S; 3.184
C-C: [CH2]N + Sc1[c]cccn1; 4.205
C-S: NCc1[c]nccc1 + [SH]; 3.690
N-H: [NH]Cc1cccnc1S + [H]; 4.319
C-H: N[CH]c1cccnc1S + [H]; 3.471
C-H: NCc1[c]ccnc1S + [H]; 4.858
C-H: NCc1c[c]cnc1S + [H]; 4.932
C-H: NCc1cc[c]nc1S + [H]; 4.690
S-H: NCc1cccnc1[S] + [H]; 3.744

NCc1ncccc1F:

C-N: [NH2] + [CH2]c1ncccc1F; 3.225
C-C: [CH2]N + Fc1[c]nccc1; 4.035
C-F: NCc1[c]cccn1 + [F]; 5.435
N-H: [NH]Cc1ncccc1F + [H]; 4.332
C-H: N[CH]c1ncccc1F + [H]; 3.294
C-H: NCc1n[c]ccc1F + [H]; 4.703
C-H: NCc1nc[c]cc1F + [H]; 4.924
C-H: NCc1ncc[c]c1F + [H]; 4.967